**Heats of reaction, calculated (gas phase, 298.15 K, ±3 kJ/mol)**

reaction: type | reaction enthalpy (kJ/mol) | Gibbs energy of reaction (kJ/mol)
CC(=O)NC1CCCC(C(C)(C)C)O1 + chlorine, ClCl -> CC(=O)NC1CCCC(C(C)(C)CCl)O1 + hydrogen chloride, Cl: chlorination of a saturated carbon | -117 | -115
CC(=O)NC1CCCC(C(C)(C)C)O1 + water, O -> acetic acid, CC(=O)O + CC(C)(C)C1CCCC(N)O1: hydrolysis of the C(=O)-N bond | 10 | 5
O=Cc1cnc(S)cn1 + hydrogen cyanide, C#N -> N#CC(O)c1cnc(S)cn1: addition of hydrogen cyanide to the carbonyl group | -45 | 1